# Proton affinities of Cc1nnsc1C=NO (computed, gas phase, 298.15 K, machine-learned potential, ±2 kJ/mol)

| ion formed | atom | proton affinity (kJ/mol) |
| --- | --- | --- |
| Cc1[nH+]nsc1C=NO | N | 896 |
| Cc1n[nH+]sc1C=NO | N | 880 |
| Cc1nnsc1C=[NH+]O | N | 824 |